## Reaction thermochemistry (computed, gas phase, 298.15 K, from a machine-learned potential, ±0.6 kcal/mol)

| reaction | type | ΔH (kcal/mol) | ΔG (kcal/mol) | log10 K |
| --- | --- | --- | --- | --- |
| CSCOCC(C)C + C -> CC + CCCOCSC | exchange of groups with methane | 4.5 | 3.4 | -2.5 |
| CSCOCC(C)C + OO -> CC(C)COCS(C)=O + O | oxidation of the sulfur atom with hydrogen peroxide | -49.2 | -47.4 | 34.7 |
| CSCOCC(F)(F)F + C -> CCOCSC + FC(F)F | exchange of groups with methane | 5.4 | 3.2 | -2.4 |
| CSCOCC(F)(F)F + OO -> CS(=O)COCC(F)(F)F + O | oxidation of the sulfur atom with hydrogen peroxide | -49.4 | -47.7 | 35.0 |